## Isomers (calculated, gas phase, 298.15 K)

### C13H15NO (±1 kJ/mol)

| isomer | relative enthalpy (kJ/mol) |
| --- | --- |
| CC(=O)Nc1cccc(/C=C\C2CC2)c1 | 3.3 |
| CC(=O)Nc1cccc(/C=C/C2CC2)c1 | 0.0 |

### C6H11ClO3 (±1.9 kJ/mol)

| isomer | relative enthalpy (kJ/mol) |
| --- | --- |
| CC(=O)O[C@H](CCl)CCO | 26.3 |
| O=C(O)CC[C@H](Cl)CCO | 0.0 |

### C6H10N2O2S (±0.9 kJ/mol)

| isomer | relative enthalpy (kJ/mol) |
| --- | --- |
| CC(=O)N[C@H](C#N)C[S@](C)=O | 2.0 |
| CC(=O)N[C@H](C#N)C[S@@](C)=O | 0.0 |

### C6H9NO5 (±0.9 kJ/mol)

| isomer | relative enthalpy (kJ/mol) |
| --- | --- |
| CO/C=N\OC(=O)CCC(=O)O | 14.9 |
| CO/C=N/OC(=O)CCC(=O)O | 0.0 |

### C14H11NO (±1.1 kJ/mol)

| isomer | relative enthalpy (kJ/mol) |
| --- | --- |
| N#Cc1ccc([C@@H]2C=C[C@H](C=O)C=C2)cc1 | 0.1 |
| N#Cc1ccc([C@@H]2C=C[C@@H](C=O)C=C2)cc1 | 0.0 |

### C10H9NO (±2 kJ/mol)

| isomer | relative enthalpy (kJ/mol) |
| --- | --- |
| Nc1ccc(C2=C[C@H]2C=O)cc1 | 85.9 |
| NC(=O)C1=C[C@H]1c1ccccc1 | 44.8 |
| NC(=O)[C@H]1C=C1c1ccccc1 | 19.7 |
| C1=CC(c2ccncc2)C=CO1 | 0.0 |